Computed isomers (isolated molecules, 298.15 K, from a machine-learned potential, ±0.2 kcal/mol):

C8H8O4:

isomer: relative enthalpy (kcal/mol)
- O=C(O)C/C(O)=C\c1ccco1: 1.6
- O=C(O)C/C(O)=C/c1ccco1: 0.0

C8H9NO3:

- C=CO[C@H](/C=C\C#N)CC(=O)O: 0.4
- C=CO[C@H](/C=C/C#N)CC(=O)O: 0.0